**Geometry, computed (isolated molecules, Å, at the energy minimum)**

36
C12H20O4
H -2.27 -0.99 1.14
H 1.00 -0.19 -1.71
H -2.24 -0.53 -3.35
H -0.72 -1.39 -3.10
C 1.35 -1.97 2.69
C 0.34 1.51 -2.84
H 1.62 1.91 -0.40
H -1.94 0.64 0.56
H -1.12 1.26 -4.46
C -0.44 0.65 -3.87
C 0.32 0.66 -1.57
H -0.77 -2.19 2.48
O -1.36 -0.91 -0.66
H 1.41 -2.99 3.07
C -1.09 0.09 -1.62
H 1.35 1.75 -3.16
C -1.21 -0.41 -3.04
O -0.53 1.60 2.92
H 1.75 -0.28 3.49
H -0.07 2.07 0.04
C 0.98 0.33 0.84
H 0.12 -2.40 0.98
H 2.22 -1.79 2.06
O 1.84 0.89 1.83
H -1.34 -0.16 3.43
C 0.70 1.35 -0.27
H -0.18 2.45 -2.65
C -0.72 0.42 2.73
H 1.57 -0.46 0.39
C -0.25 -0.35 1.51
C 0.07 -1.80 1.89
H -1.80 0.92 -1.46
C -1.53 -0.37 0.63
O 1.38 -1.10 3.82
H 1.35 1.62 2.23
H 0.24 0.17 -4.57

Structure: O=C[C@@]1(CCO)CO[C@@H]2CCC[C@H]2C[C@H]1O

32
C12H16N2O2
H 0.27 -1.00 3.75
N 0.04 2.14 2.60
C 0.07 0.06 3.76
C 1.08 -0.43 -3.15
H -0.89 1.03 0.14
H 1.45 -1.46 -3.15
H -0.23 -0.82 -4.83
H 1.90 -0.09 -1.19
C -0.58 1.90 4.89
H -2.29 -1.08 -3.41
H 1.47 0.84 0.87
H 0.75 1.14 -1.71
C -0.48 0.05 0.37
C 0.27 0.82 2.61
C -0.28 -0.38 -3.84
O 1.28 -2.53 -0.53
N -0.35 0.59 4.91
C -0.38 2.67 3.75
C -1.29 -1.14 -3.00
C -0.16 -0.63 -0.96
H -1.28 -0.52 0.86
H -0.56 3.74 3.76
C 0.97 0.07 -1.72
C 0.17 -2.08 -0.66
C 0.71 0.20 1.32
H -0.73 -2.71 -0.50
O -1.38 -0.59 -1.68
H 1.17 -0.78 1.51
H -0.61 0.65 -3.94
H 1.81 0.17 -3.70
H -0.93 2.36 5.81
H -1.00 -2.20 -2.94

Structure: O=C[C@@]1(CCc2cnccn2)CCCCO1